# Computed geometry and vibrations (gas phase, Å, at the energy minimum)

## O=C(O)c1cc(CO)[nH]n1, C5H6N2O3

16
O=C(O)c1cc(CO)[nH]n1
O -2.86 -1.86 1.03
H 0.83 1.88 -2.12
C -2.01 -1.22 1.58
N 0.76 0.71 0.57
O 2.53 0.95 -1.61
H -1.18 -0.54 3.13
O -1.94 -1.10 2.91
H 1.57 1.25 0.83
C -0.95 -0.49 0.84
N -0.03 0.20 1.52
C 1.14 0.87 -1.87
C 0.38 0.37 -0.68
H 2.88 0.05 -1.54
H -1.32 -0.89 -1.32
H 0.92 0.23 -2.73
C -0.73 -0.42 -0.55

Frequencies (harmonic, cm-1): 45, 84, 124, 161, 224, 294, 349, 360, 484, 548, 588, 628, 642, 689, 727, 765, 791, 846, 979, 998, 1033, 1071, 1116, 1198, 1204, 1231, 1315, 1354, 1377, 1410, 1451, 1488, 1511, 1522, 1612, 1839, 3057, 3109, 3282, 3662, 3722, 3835
Zero-point energy: 315.4 kJ/mol
Entropy at 298.15 K (vibrations below 60 cm^-1 counted as 60): 394.3 J/(mol K)
Rotational constants (GHz): 4.281, 0.691, 0.607

## CSNC(=O)N[Si](C)(C)C, C5H14N2OSSi

24
CSNC(=O)N[Si](C)(C)C
H 1.62 -2.21 -2.19
H -0.01 -0.79 -4.39
H -2.25 1.49 0.85
C 0.97 2.06 0.91
N 0.77 -1.88 -1.77
H -1.86 1.60 2.56
H 1.05 2.71 1.78
H 0.84 0.24 3.61
S -0.69 -2.17 -2.53
C 0.99 -1.03 -0.69
O 2.12 -0.80 -0.32
H -1.77 -0.87 -4.17
H 1.75 -0.73 2.44
H 1.97 1.78 0.59
C 0.76 -0.40 2.72
C -0.81 -0.77 -3.66
C -1.79 0.96 1.68
H 0.16 -1.27 2.98
H -1.00 -0.82 -0.48
H -0.80 0.17 -3.11
H -2.38 0.07 1.88
Si -0.01 0.54 1.31
H 0.50 2.64 0.11
N -0.12 -0.50 -0.11

Frequencies (harmonic, cm-1): 32, 56, 79, 95, 110, 140, 156, 160, 166, 183, 193, 195, 239, 265, 282, 311, 474, 504, 548, 584, 645, 682, 702, 706, 712, 743, 766, 790, 829, 868, 872, 889, 914, 975, 980, 1055, 1234, 1287, 1289, 1296, 1346, 1370, 1453, 1462, 1464, 1464, 1465, 1472, 1479, 1482, 1489, 1747, 3028, 3031, 3032, 3043, 3111, 3111, 3113, 3114, 3129, 3130, 3139, 3147, 3564, 3612
Zero-point energy: 508.4 kJ/mol
Entropy at 298.15 K (vibrations below 60 cm^-1 counted as 60): 509.1 J/(mol K)
Rotational constants (GHz): 1.587, 0.525, 0.479

## c1ccc(Oc2conn2)c(/N=N/[C@@H]2C[C@H]3CC[C@H]3CN2)c1, C15H17N5O2

39
c1ccc(Oc2conn2)c(/N=N/[C@@H]2C[C@H]3CC[C@H]3CN2)c1
C -0.62 0.24 -1.25
N 0.76 -0.08 -1.53
H 0.41 -0.63 -3.49
H -1.11 -1.22 0.23
C 0.86 -1.08 -2.59
C -1.44 -0.97 -0.79
O 1.93 -2.11 1.78
O 2.06 1.27 2.61
H -0.01 4.74 4.58
H 1.22 -0.39 -0.68
H 1.91 -1.25 -2.82
C -0.94 3.22 1.69
H 1.75 2.98 4.46
C -1.25 -2.17 -1.69
H -1.56 -3.07 -1.16
H -2.50 -0.70 -0.72
C 1.79 -0.02 2.35
H -0.09 -2.76 -4.51
H -1.73 4.87 2.79
C 2.58 -0.94 1.76
N 0.19 1.32 0.55
H -1.05 0.66 -2.16
C 0.99 3.07 3.70
N -0.79 1.26 -0.22
H 3.56 -0.91 1.31
H 0.82 -3.06 -1.73
C -0.54 -2.99 -3.54
C -1.82 -2.22 -3.13
C 1.01 2.18 2.63
C -0.96 4.12 2.75
C 0.00 4.04 3.75
H -1.86 -1.23 -3.58
N 0.64 -0.64 2.74
C 0.16 -2.40 -2.29
H -2.78 -2.72 -3.27
C 0.06 2.25 1.62
N 0.69 -1.86 2.41
H -1.67 3.26 0.90
H -0.68 -4.06 -3.46

Frequencies (harmonic, cm-1): 20, 30, 46, 54, 68, 76, 108, 116, 174, 196, 208, 249, 277, 313, 330, 340, 360, 364, 405, 446, 477, 508, 522, 549, 566, 608, 621, 635, 651, 690, 699, 712, 738, 760, 772, 780, 786, 795, 804, 864, 879, 885, 895, 914, 934, 941, 963, 973, 974, 994, 1002, 1020, 1045, 1054, 1059, 1086, 1115, 1123, 1126, 1137, 1158, 1166, 1174, 1190, 1216, 1238, 1247, 1251, 1261, 1273, 1275, 1288, 1291, 1306, 1328, 1332, 1336, 1348, 1362, 1372, 1390, 1402, 1423, 1472, 1484, 1489, 1491, 1496, 1512, 1518, 1578, 1637, 1642, 1666, 3024, 3026, 3043, 3055, 3058, 3066, 3068, 3080, 3088, 3112, 3127, 3192, 3205, 3215, 3220, 3307, 3515
Zero-point energy: 824.5 kJ/mol
Entropy at 298.15 K (vibrations below 60 cm^-1 counted as 60): 575.4 J/(mol K)
Rotational constants (GHz): 0.540, 0.189, 0.156